Computed electron affinities of radicals (gas phase, 298.15 K, ±3 kJ/mol)

radical: anion; electron affinity (kJ/mol)
CC(C)(C)C1SCCc2c(F)oc(C(=O)Nc3cc(C[NH])[nH]n3)c21: CC(C)(C)C1SCCc2c(F)oc(C(=O)Nc3cc(C[NH-])[nH]n3)c21; 161.5
CC(C)(C)C1SCCc2c(F)oc(C(=O)NC3=N[N]C(CN)=C3)c21: CC(C)(C)C1SCCc2c(F)oc(C(=O)Nc3cc(CN)[n-]n3)c21; 289.8
CC(C)(C)C1SCCc2c(F)oc(C(=O)[N]c3cc(CN)[nH]n3)c21: CC(C)(C)C1SCCc2c(F)oc(C(=O)[N-]c3cc(CN)[nH]n3)c21; 290.1